One bond to hydrogen stretched or pressed, computed positions (Å) and forces (kcal/mol/Å, ±0.2). Atoms in the order of the SMILES, hydrogens last

molecule,bond,relaxed length (Å),length (Å),"force on H, away from its neighbour (kcal/mol/Å)",energy above the relaxed shape (kcal/mol)
C=CO[C@@H](C=C)C(F)(F)F,C6–H17,1.079,1.403,-112.2,24.4
C=C[C@@H](N/C=C/c1ccncc1)C1CC1,C8–H23,1.082,1.407,-108.8,23.9
CP(C)(=O)/C=C/CC=O,C6–H17,1.086,1.413,-107.3,23.6
C=CC/C=C/CO[C@@H](C=C)C(C)C,C4–H19,1.088,1.413,-105.5,23.3
C=C(/C=C\c1ccc(Cl)cc1)C1CCC1,C15–H29,1.088,1.196,-60.4,3.6
N#CC[C@@H](N)CCCO,C3–H11,1.090,1.417,-102.8,22.8

C=CO[C@@H](C=C)C(F)(F)F

C1: at (-1.015, 1.906, 0.961); force (0.1, -0.3, -0.3)
C2: at (-1.552, 1.109, 0.041); force (0.5, 0.7, 0.1)
O3: at (-0.946, 0.106, -0.652); force (0.9, 0.8, -1.1)
C4: at (0.447, -0.019, -0.515); force (-1.1, 0.7, -1.2)
C5: at (0.875, -0.834, 0.672); force (-10.0, 0.9, -1.2)
C6: at (0.022, -1.432, 1.496); force (-94.3, 7.0, -13.2)
C7: at (0.924, -0.656, -1.814); force (-0.5, -0.2, -0.5)
F8: at (0.640, 0.115, -2.862); force (0.1, -0.2, 0.2)
F9: at (2.254, -0.813, -1.777); force (0.1, 0.0, 0.2)
F10: at (0.377, -1.849, -2.024); force (0.3, 0.4, 0.1)
H11: at (-1.639, 2.665, 1.403); force (-0.2, 0.3, 0.1)
H12: at (0.004, 1.822, 1.304); force (0.0, -0.2, 0.0)
H13: at (-2.586, 1.186, -0.260); force (-0.3, -0.1, -0.2)
H14: at (0.914, 0.971, -0.485); force (-0.1, 0.0, 0.1)
H15: at (1.944, -0.913, 0.822); force (-0.3, -0.9, 1.3)
H16: at (0.381, -2.008, 2.337); force (-6.2, -0.8, 0.7)
H17: at (-1.365, -1.333, 1.308); force (110.9, -8.1, 14.9)

C=C[C@@H](N/C=C/c1ccncc1)C1CC1

C1: at (-0.412, -1.368, 2.580); force (0.8, -0.2, 1.0)
C2: at (-1.193, -1.330, 1.504); force (-0.5, 0.3, -0.6)
C3: at (-1.591, -0.062, 0.800); force (-0.1, -1.0, -0.1)
N4: at (-1.437, -0.185, -0.640); force (0.7, 0.3, -0.4)
C5: at (-0.202, -0.127, -1.243); force (-0.1, 0.0, -0.2)
C6: at (0.997, -0.185, -0.630); force (-1.3, -0.2, -0.5)
C7: at (2.272, -0.167, -1.337); force (-3.5, 0.5, 9.6)
C8: at (3.462, -0.045, -0.614); force (-1.2, 6.8, 92.1)
C9: at (4.680, -0.019, -1.279); force (3.9, 0.8, 8.8)
N10: at (4.811, -0.105, -2.605); force (-2.7, -0.1, 0.5)
C11: at (3.672, -0.228, -3.296); force (-0.8, -0.1, -0.8)
C12: at (2.410, -0.269, -2.727); force (3.0, 0.1, -0.6)
C13: at (-3.035, 0.263, 1.090); force (0.0, 0.5, 0.2)
C14: at (-3.369, 1.058, 2.312); force (-0.3, -0.1, -0.5)
C15: at (-3.498, 1.688, 0.950); force (-0.6, -0.1, 0.4)
H16: at (0.031, -0.465, 2.982); force (-0.1, -0.3, -0.2)
H17: at (-0.191, -2.297, 3.085); force (-0.1, 0.5, -0.3)
H18: at (-1.622, -2.241, 1.101); force (0.0, 0.0, -0.1)
H19: at (-0.967, 0.761, 1.178); force (0.2, 0.3, 0.1)
H20: at (-2.178, 0.247, -1.165); force (0.0, -0.2, 0.1)
H21: at (-0.258, -0.048, -2.321); force (-0.2, 0.0, -0.1)
H22: at (1.049, -0.255, 0.447); force (0.7, 0.1, -0.2)
H23: at (3.430, 0.056, 0.789); force (2.0, -8.0, -108.5)
H24: at (5.600, 0.075, -0.717); force (-0.4, 0.0, -0.3)
H25: at (3.778, -0.305, -4.371); force (0.1, 0.0, -0.1)
H26: at (1.551, -0.393, -3.371); force (-0.2, 0.0, 0.5)
H27: at (-3.735, -0.512, 0.803); force (-0.1, -0.2, 0.1)
H28: at (-4.274, 0.811, 2.844); force (0.1, 0.0, -0.1)
H29: at (-2.546, 1.375, 2.935); force (0.1, 0.1, 0.1)
H30: at (-4.490, 1.871, 0.566); force (0.4, -0.1, 0.1)
H31: at (-2.756, 2.423, 0.671); force (0.3, 0.2, -0.2)

CP(C)(=O)/C=C/CC=O

C1: at (-0.920, 2.631, 0.417); force (-0.4, -0.3, -1.0)
P2: at (-1.221, 0.863, 0.253); force (-0.2, 0.6, 0.0)
C3: at (-1.766, 0.341, 1.887); force (-0.6, -0.4, -0.1)
O4: at (-2.143, 0.501, -0.841); force (-1.4, 0.4, -0.1)
C5: at (0.409, 0.139, 0.063); force (-6.3, -3.0, -8.2)
C6: at (0.648, -0.644, -0.992); force (-66.5, -14.1, -57.8)
C7: at (1.955, -1.321, -1.265); force (-4.8, -1.8, -5.0)
C8: at (1.796, -2.822, -1.262); force (-1.2, -1.1, -0.5)
O9: at (2.487, -3.568, -0.615); force (0.6, 0.1, 0.3)
H10: at (-0.534, 3.008, -0.529); force (-0.1, -0.1, 0.2)
H11: at (-0.203, 2.841, 1.209); force (0.4, 0.0, 0.5)
H12: at (-1.861, 3.131, 0.638); force (0.0, 0.0, 0.1)
H13: at (-1.921, -0.736, 1.873); force (0.0, -0.1, 0.1)
H14: at (-2.711, 0.830, 2.118); force (0.0, 0.1, 0.0)
H15: at (-1.033, 0.591, 2.652); force (0.4, 0.2, 0.1)
H16: at (1.185, 0.339, 0.795); force (0.8, -0.6, -0.6)
H17: at (-0.411, -0.866, -1.900); force (78.8, 18.2, 70.6)
H18: at (2.298, -1.042, -2.267); force (0.2, 0.2, 0.1)
H19: at (2.719, -1.047, -0.542); force (-0.2, 0.8, 1.2)
H20: at (0.985, -3.217, -1.900); force (0.6, 0.8, 0.2)

C=CC/C=C/CO[C@@H](C=C)C(C)C

C1: at (3.479, -0.580, -4.340); force (0.2, 0.4, 0.8)
C2: at (3.392, -0.119, -3.093); force (0.3, 0.2, -1.0)
C3: at (2.157, 0.498, -2.504); force (-1.1, -7.5, -3.4)
C4: at (1.642, -0.297, -1.340); force (-23.1, -81.8, -16.1)
C5: at (1.530, 0.165, -0.094); force (-2.8, -11.3, -2.2)
C6: at (1.030, -0.651, 1.054); force (-1.1, -0.4, 2.1)
O7: at (-0.132, -0.080, 1.645); force (0.4, 0.5, 0.3)
C8: at (-1.302, -0.266, 0.868); force (-0.1, 0.2, -0.4)
C9: at (-1.927, -1.612, 1.103); force (0.0, 0.1, -0.2)
C10: at (-1.565, -2.465, 2.058); force (0.2, -0.1, 0.2)
C11: at (-2.270, 0.881, 1.182); force (0.2, -0.1, -0.6)
C12: at (-1.709, 2.204, 0.677); force (0.0, -0.1, 0.6)
C13: at (-2.597, 0.957, 2.667); force (0.0, 0.0, 0.2)
H14: at (2.638, -0.520, -5.018); force (-0.3, -0.1, -0.2)
H15: at (4.390, -1.025, -4.713); force (-0.2, 0.1, 0.1)
H16: at (4.249, -0.197, -2.434); force (0.1, -0.1, 0.3)
H17: at (2.371, 1.516, -2.170); force (-0.6, -0.8, 1.6)
H18: at (1.390, 0.559, -3.279); force (-0.1, 0.1, 0.0)
H19: at (1.283, -1.637, -1.607); force (27.0, 99.9, 20.3)
H20: at (1.796, 1.195, 0.125); force (0.4, 0.1, -1.6)
H21: at (0.832, -1.678, 0.732); force (0.4, 0.8, -0.8)
H22: at (1.770, -0.681, 1.853); force (0.3, 0.2, 0.2)
H23: at (-1.042, -0.191, -0.196); force (-0.1, -0.2, 0.1)
H24: at (-2.740, -1.868, 0.430); force (0.0, 0.1, 0.2)
H25: at (-0.761, -2.223, 2.740); force (-0.1, 0.0, -0.1)
H26: at (-2.065, -3.415, 2.178); force (0.0, 0.0, 0.0)
H27: at (-3.190, 0.660, 0.631); force (-0.2, 0.0, 0.0)
H28: at (-2.416, 3.015, 0.853); force (0.2, -0.1, 0.0)
H29: at (-0.781, 2.441, 1.198); force (-0.2, 0.0, -0.1)
H30: at (-1.498, 2.163, -0.392); force (0.1, 0.0, -0.4)
H31: at (-3.003, 0.017, 3.037); force (0.1, -0.1, 0.1)
H32: at (-1.699, 1.188, 3.239); force (0.0, -0.1, 0.0)
H33: at (-3.330, 1.742, 2.850); force (-0.1, 0.3, 0.1)

C=C(/C=C\c1ccc(Cl)cc1)C1CCC1

C1: at (2.153, 0.782, -2.366); force (0.8, -1.0, 0.6)
C2: at (1.368, 0.180, -1.459); force (0.5, 0.3, -0.6)
C3: at (1.887, -1.009, -0.761); force (0.0, 0.2, 0.0)
C4: at (1.541, -1.528, 0.430); force (-0.2, -0.1, 0.4)
C5: at (0.664, -0.944, 1.457); force (0.2, -0.1, 0.1)
C6: at (-0.274, -1.741, 2.121); force (-0.1, -0.2, -0.1)
C7: at (-1.089, -1.216, 3.114); force (0.0, 0.4, 0.1)
C8: at (-0.951, 0.121, 3.466); force (0.3, -0.5, -0.3)
Cl9: at (-1.956, 0.783, 4.710); force (-0.2, 0.1, 0.1)
C10: at (-0.007, 0.929, 2.846); force (-0.2, 0.6, 0.2)
C11: at (0.796, 0.389, 1.849); force (0.1, 0.2, -0.1)
C12: at (-0.047, 0.627, -1.240); force (0.6, 1.7, 0.5)
C13: at (-1.184, -0.417, -1.376); force (0.2, 1.4, -0.5)
C14: at (-2.061, 0.705, -1.975); force (-0.3, 1.4, 0.5)
C15: at (-0.765, 1.472, -2.317); force (-0.7, 53.5, 7.0)
H16: at (1.814, 1.639, -2.928); force (-0.3, 0.5, -0.3)
H17: at (3.161, 0.432, -2.549); force (-0.9, 0.2, 0.0)
H18: at (2.640, -1.555, -1.318); force (0.1, -0.1, -0.2)
H19: at (1.993, -2.476, 0.698); force (0.1, 0.0, 0.0)
H20: at (-0.375, -2.783, 1.847); force (0.0, 0.1, 0.0)
H21: at (-1.822, -1.830, 3.616); force (-0.1, -0.2, 0.0)
H22: at (0.100, 1.961, 3.149); force (0.0, -0.6, -0.2)
H23: at (1.547, 1.006, 1.375); force (0.0, 0.1, 0.1)
H24: at (-0.154, 1.125, -0.277); force (-0.1, -0.2, -0.1)
H25: at (-1.525, -0.915, -0.471); force (-0.1, 0.1, 0.0)
H26: at (-0.926, -1.162, -2.127); force (-0.1, -0.4, -0.2)
H27: at (-2.630, 1.214, -1.199); force (0.0, -0.2, -0.1)
H28: at (-2.726, 0.446, -2.795); force (0.0, 0.2, -0.2)
H29: at (-0.759, 2.662, -2.196); force (0.1, -60.0, -6.9)
H30: at (-0.413, 1.207, -3.314); force (0.2, 2.4, 0.2)

N#CC[C@@H](N)CCCO

N1: at (2.907, 2.153, -1.481); force (2.0, 0.3, 0.6)
C2: at (1.917, 1.619, -1.748); force (-9.6, 2.0, -2.3)
C3: at (0.663, 0.917, -2.030); force (-56.0, 56.7, -13.3)
C4: at (0.255, 0.010, -0.863); force (-7.3, 5.2, 0.1)
N5: at (1.279, -1.008, -0.691); force (1.2, 1.0, -1.8)
C6: at (-0.063, 0.848, 0.378); force (-1.0, 0.0, 0.8)
C7: at (-0.434, 0.057, 1.629); force (0.8, -0.2, -0.5)
C8: at (-1.636, -0.852, 1.483); force (-0.5, -0.1, 0.1)
O9: at (-1.240, -2.011, 0.749); force (-0.4, -0.3, -0.2)
H10: at (0.804, 0.312, -2.923); force (-4.6, 4.4, -2.2)
H11: at (-0.339, 1.885, -2.290); force (73.4, -69.6, 18.2)
H12: at (-0.650, -0.510, -1.181); force (0.8, 0.2, 0.5)
H13: at (2.116, -0.609, -0.283); force (0.6, 0.4, 0.5)
H14: at (0.937, -1.725, -0.065); force (-0.7, 0.2, -0.6)
H15: at (-0.883, 1.533, 0.135); force (0.6, -0.6, -0.1)
H16: at (0.806, 1.471, 0.609); force (0.1, 0.1, -0.1)
H17: at (0.410, -0.552, 1.961); force (-0.1, 0.1, 0.2)
H18: at (-0.641, 0.765, 2.433); force (-0.1, 0.0, 0.0)
H19: at (-2.001, -1.145, 2.470); force (0.1, -0.1, -0.1)
H20: at (-2.446, -0.330, 0.962); force (0.2, -0.1, 0.1)
H21: at (-1.988, -2.606, 0.684); force (0.4, 0.5, 0.1)